Calculated positions (nm), relaxed molecules. Atoms in no particular order

atom x y z
F1 -0.1071 0.3370 0.0176
H2 -0.0871 -0.2129 -0.0769
F3 -0.0041 0.2854 0.1993
F4 -0.1996 0.2046 0.1598
C5 0.0290 0.0290 -0.0189
H6 0.1941 -0.0923 -0.0554
H7 0.0644 -0.3007 -0.0995
C8 0.0176 -0.2172 -0.0480
C9 -0.0832 0.2372 0.1030
C10 0.0891 -0.0870 -0.0842
C11 -0.0224 0.1228 0.0362
H12 0.0227 -0.2352 0.0591
H13 0.0866 -0.0710 -0.1920

Bonds of each atom but hydrogen, with their lengths:
F1: C9 0.1335
F3: C9 0.1336
F4: C9 0.1336
C5: C10 0.1461, C11 0.1203
C8: H2 0.1087, H7 0.1087, C10 0.1529, H12 0.1087
C9: F1 0.1335, F3 0.1336, F4 0.1336, C11 0.1458
C10: C5 0.1461, H6 0.1090, C8 0.1529, H13 0.1090
C11: C5 0.1203, C9 0.1458

Triple bond: C5#C11

SMILES: CCC#CC(F)(F)F

Atoms in the order of the SMILES: C8, C10, C5, C11, C9, F3, F1, F4


atom x y z
H1 -0.2163 -0.0959 -0.0176
C2 -0.0329 0.0144 0.0051
C3 0.0189 0.1396 0.0370
H4 0.3179 -0.2800 -0.0885
C5 -0.1715 -0.0007 0.0065
N6 0.0054 -0.2149 -0.0592
C7 0.1982 -0.0996 -0.0345
H8 0.1254 0.1578 0.0377
C9 0.0558 -0.0976 -0.0287
O10 0.1134 -0.2974 -0.0858
H11 0.2675 -0.0200 -0.0151
C12 0.2263 -0.2268 -0.0704
H13 -0.3579 0.0994 0.0412
N14 -0.2014 0.2294 0.0703
C15 -0.0687 0.2426 0.0686
H16 -0.0302 0.3406 0.0940
C17 -0.2501 0.1088 0.0394

Bonds of each atom but hydrogen, with their lengths:
C2: C3 0.1392, C5 0.1394, C9 0.1468
C3: C2 0.1392, H8 0.1080, C15 0.1389
C5: H1 0.1079, C2 0.1394, C17 0.1387
N6: C9 0.1313, O10 0.1385
C7: C9 0.1425, H11 0.1073, C12 0.1351
C9: C2 0.1468, N6 0.1313, C7 0.1425
O10: N6 0.1385, C12 0.1340
C12: H4 0.1075, C7 0.1351, O10 0.1340
N14: C15 0.1334, C17 0.1337
C15: C3 0.1389, N14 0.1334, H16 0.1083
C17: C5 0.1387, H13 0.1082, N14 0.1337

Aromatic bonds: C2:C3, C2:C5, C3:C15, C5:C17, N6:C9, N6:O10, C7:C9, C7:C12, O10:C12, N14:C15, N14:C17

SMILES: c1cc(-c2ccon2)ccn1

Atoms in the order of the SMILES: C17, C5, C2, C9, C7, C12, O10, N6, C3, C15, N14


atom x y z
N1 0.0152 -0.0800 -0.1408
O2 0.0431 0.0105 -0.2442
C3 0.0198 0.1257 -0.0084
Cl4 0.1012 0.1649 0.1463
H5 -0.0530 -0.2086 0.0532
H6 0.0782 0.1703 -0.0878
H7 -0.0784 0.1719 -0.0044
H8 0.0490 -0.0474 -0.3205
H9 0.0667 -0.1231 0.1513
C10 -0.0232 -0.1111 0.0906
H11 -0.0951 0.0094 0.2243
C12 0.0067 -0.0223 -0.0272
O13 -0.1302 -0.0601 0.1681

Bonds of each atom but hydrogen, with their lengths:
N1: O2 0.1402, C12 0.1277
O2: N1 0.1402, H8 0.0960
C3: Cl4 0.1791, H6 0.1082, H7 0.1086, C12 0.1498
Cl4: C3 0.1791
C10: H5 0.1086, H9 0.1091, C12 0.1505, O13 0.1416
C12: N1 0.1277, C3 0.1498, C10 0.1505
O13: C10 0.1416, H11 0.0960

Double bond: N1=C12

C12=N1 Z: C3 and O2 on the same side

SMILES: OC/C(CCl)=N/O

Atoms in the order of the SMILES: O13, C10, C12, C3, Cl4, N1, O2


atom x y z
H1 -0.1806 -0.2818 0.4025
H2 0.1813 -0.0078 -0.0259
C3 -0.0655 -0.1140 0.0725
H4 0.0186 0.1189 -0.4386
H5 0.0698 0.1266 0.0074
H6 0.1557 0.2226 -0.4012
O7 0.0146 -0.1179 0.4370
H8 -0.0084 0.2925 -0.4118
C9 -0.0064 -0.0875 0.1900
B10 -0.0522 -0.1539 0.3236
O11 -0.0573 0.2284 -0.1673
O12 -0.1552 -0.2432 0.3187
O13 0.1164 0.0877 -0.1905
C14 0.0500 0.2062 -0.3818
H15 0.0760 -0.0171 0.1932
H16 -0.1484 -0.1836 0.0664
C17 -0.0264 -0.0544 -0.0571
H18 -0.0152 -0.1601 0.5176
C19 0.0908 0.0428 -0.0589
O20 -0.0849 -0.0830 -0.1593
C21 0.0273 0.1786 -0.2366

Bonds of each atom but hydrogen, with their lengths:
C3: C9 0.1342, H16 0.1084, C17 0.1479
O7: B10 0.1364, H18 0.0957
C9: C3 0.1342, B10 0.1561, H15 0.1084
B10: O7 0.1364, C9 0.1561, O12 0.1364
O11: C21 0.1202
O12: H1 0.0957, B10 0.1364
O13: C19 0.1414, C21 0.1354
C14: H4 0.1088, H6 0.1087, H8 0.1084, C21 0.1495
C17: C3 0.1479, C19 0.1523, O20 0.1212
C19: H2 0.1088, H5 0.1089, O13 0.1414, C17 0.1523
O20: C17 0.1212
C21: O11 0.1202, O13 0.1354, C14 0.1495

Double bonds: C3=C9, O11=C21, C17=O20

C3=C9 E: C17 and B10 on opposite sides

SMILES: CC(=O)OCC(=O)/C=C/B(O)O

Atoms in the order of the SMILES: C14, C21, O11, O13, C19, C17, O20, C3, C9, B10, O7, O12


atom x y z
O1 0.1552 0.1949 -0.0612
C2 0.1464 -0.1035 -0.0254
H3 -0.1386 -0.2458 -0.0740
O4 -0.0474 -0.0247 -0.1280
N5 0.0176 0.0773 0.0758
N6 0.1523 -0.3042 -0.1931
O7 -0.0752 -0.1218 0.0808
C8 -0.1719 0.0437 -0.1309
C9 0.0879 0.1886 0.0399
H10 -0.1598 0.1479 -0.1011
H11 0.0108 0.2845 0.2201
H12 0.0401 0.3909 0.0812
C13 0.0767 0.3045 0.1360
H14 -0.2451 -0.0046 -0.0663
H15 -0.0377 0.0783 0.1596
H16 -0.0280 -0.3211 0.0426
H17 0.1761 0.3284 0.1730
H18 -0.1947 -0.2835 0.0907
H19 0.2087 -0.0235 -0.0649
C20 0.0069 -0.0441 -0.0021
C21 0.1484 -0.2149 -0.1199
H22 -0.2053 0.0395 -0.2339
H23 0.1865 -0.1362 0.0704
C24 -0.1102 -0.2506 0.0309

Bonds of each atom but hydrogen, with their lengths:
O1: C9 0.1216
C2: H19 0.1088, C20 0.1534, C21 0.1461, H23 0.1089
O4: C8 0.1421, C20 0.1385
N5: C9 0.1364, H15 0.1004, C20 0.1446
N6: C21 0.1155
O7: C20 0.1402, C24 0.1425
C8: O4 0.1421, H10 0.1091, H14 0.1089, H22 0.1084
C9: O1 0.1216, N5 0.1364, C13 0.1510
C13: C9 0.1510, H11 0.1087, H12 0.1087, H17 0.1087
C20: C2 0.1534, O4 0.1385, N5 0.1446, O7 0.1402
C21: C2 0.1461, N6 0.1155
C24: H3 0.1088, O7 0.1425, H16 0.1089, H18 0.1086

Double bond: O1=C9
Triple bond: N6#C21

SMILES: COC(CC#N)(NC(C)=O)OC

Atoms in the order of the SMILES: C24, O7, C20, C2, C21, N6, N5, C9, C13, O1, O4, C8


atom x y z
B1 0.0985 0.2229 -0.0862
N2 -0.0268 0.0089 -0.0478
H3 -0.1267 -0.3139 -0.0289
C4 -0.3331 -0.0659 0.0657
H5 -0.3300 -0.0157 -0.0302
H6 0.1531 0.0236 -0.1492
H7 -0.2592 -0.2439 0.1670
H8 -0.0783 0.2045 -0.1534
C9 0.1971 0.0317 0.0575
H10 -0.4293 -0.0698 0.1152
C11 -0.1286 -0.2091 -0.0031
H12 0.3687 -0.0256 -0.0508
H13 0.3847 -0.0283 0.1333
C14 0.1080 0.0656 -0.0585
C15 0.3235 -0.0092 0.0462
H16 -0.0781 0.0418 0.0331
O17 0.2019 0.3067 -0.0604
H18 0.0326 -0.1722 -0.1314
H19 0.1540 0.0458 0.1561
C20 -0.2319 -0.1683 0.0943
C21 -0.0383 -0.1290 -0.0618
O22 -0.2227 -0.0365 0.1522
H23 0.2747 0.2608 -0.0179
O24 -0.0140 0.2749 -0.1408

Bonds of each atom but hydrogen, with their lengths:
B1: C14 0.1600, O17 0.1356, O24 0.1354
N2: C14 0.1466, H16 0.1013, C21 0.1391
C4: H5 0.1083, H10 0.1083, C20 0.1468, O22 0.1433
C9: C14 0.1501, C15 0.1333, H19 0.1085
C11: H3 0.1079, C20 0.1477, C21 0.1342
C14: B1 0.1600, N2 0.1466, H6 0.1097, C9 0.1501
C15: C9 0.1333, H12 0.1083, H13 0.1082
O17: B1 0.1356, H23 0.0960
C20: C4 0.1468, H7 0.1084, C11 0.1477, O22 0.1443
C21: N2 0.1391, C11 0.1342, H18 0.1083
O22: C4 0.1433, C20 0.1443
O24: B1 0.1354, H8 0.0962

Double bonds: C9=C15, C11=C21

C14 [C@@H]: H6, N2, B1 clockwise seen from C9
C21=C11 Z: N2 and C20 on the same side

SMILES: C=C[C@@H](N/C=C\[C@@H]1CO1)B(O)O

Atoms in the order of the SMILES: C15, C9, C14, N2, C21, C11, C20, C4, O22, B1, O24, O17


atom x y z
Cl1 0.2818 0.1095 0.0318
H2 -0.1459 -0.0555 0.1496
N3 0.0128 0.1498 0.0411
C4 0.0226 0.0374 -0.0523
H5 0.1385 0.2085 -0.1280
C6 -0.1256 -0.1361 0.0794
H7 -0.1910 -0.1315 -0.0075
C8 0.1282 0.1399 -0.0453
O9 0.0606 -0.2185 -0.0887
H10 -0.0395 0.0322 -0.1412
H11 -0.0522 0.2205 0.0088
S12 0.0450 -0.1237 0.0239
H13 -0.1353 -0.2326 0.1284

Bonds of each atom but hydrogen, with their lengths:
Cl1: C8 0.1745
N3: C4 0.1465, C8 0.1445, H11 0.1013
C4: N3 0.1465, C8 0.1473, H10 0.1086, S12 0.1796
C6: H2 0.1088, H7 0.1089, S12 0.1798, H13 0.1087
C8: Cl1 0.1745, N3 0.1445, C4 0.1473, H5 0.1079
O9: S12 0.1480
S12: C4 0.1796, C6 0.1798, O9 0.1480

Double bond: O9=S12

SMILES: C[S@@](=O)[C@H]1N[C@H]1Cl

Atoms in the order of the SMILES: C6, S12, O9, C4, N3, C8, Cl1


atom x y z
C1 -0.0035 -0.3009 -0.1679
H2 -0.0253 0.2004 -0.1098
H3 -0.1604 0.2810 -0.0184
S4 0.0959 -0.0568 0.2283
C5 -0.0678 0.2258 -0.0140
H6 0.0453 -0.3923 -0.2008
H7 -0.0908 -0.3258 -0.1082
C8 0.0195 -0.0010 0.0800
H9 -0.0290 -0.0232 -0.1223
H10 0.1332 0.2478 0.0762
H11 0.0010 0.3328 0.1692
H12 0.1289 -0.1785 0.1824
C13 0.0242 -0.0652 -0.0379
S14 0.1171 -0.2099 -0.0693
C15 -0.0515 0.1281 0.0988
H16 -0.1320 0.1240 0.1710
H17 -0.0330 -0.2429 -0.2550
C18 0.0278 0.2564 0.0977

Bonds of each atom but hydrogen, with their lengths:
C1: H6 0.1087, H7 0.1087, S14 0.1804, H17 0.1087
S4: C8 0.1759, H12 0.1342
C5: H2 0.1078, H3 0.1079, C15 0.1501, C18 0.1502
C8: S4 0.1759, C13 0.1343, C15 0.1485
C13: C8 0.1343, H9 0.1082, S14 0.1748
S14: C1 0.1804, C13 0.1748
C15: C5 0.1501, C8 0.1485, H16 0.1082, C18 0.1508
C18: C5 0.1502, H10 0.1079, H11 0.1080, C15 0.1508

Double bond: C8=C13

C13=C8 Z: S14 and S4 on the same side

SMILES: CS/C=C(\S)C1CC1

Atoms in the order of the SMILES: C1, S14, C13, C8, S4, C15, C18, C5